Reaction enthalpies from bond strengths, calculated (isolated molecules, 298.15 K, bond dissociation enthalpies in kcal/mol, ±0.6 kcal/mol)

COC1COC(Cc2ccccc2)C1 + OO (hydrogen peroxide) -> COC1COC(O)C1 + OCc1ccccc1 (benzyl alcohol); broken C-C in COC1COC(Cc2ccccc2)C1 75.3, O-O in OO (hydrogen peroxide) 50.1; formed C-O in COC1COC(O)C1 99.8, C-O in OCc1ccccc1 (benzyl alcohol) 81.3; ΔH 125.4 - 181.1 = -55.7 kcal/mol